## Reaction thermochemistry (calculated, isolated molecules, 298.15 K, from a machine-learned potential, ±3 kJ/mol)

{"reaction": "NC(=O)c1conn1 + chlorine (ClCl) = NC(=O)c1nnoc1Cl + hydrogen chloride (Cl)", "type": "chlorination of the aromatic ring", "delta_h_kj_per_mol": -96.6, "delta_g_kj_per_mol": -94.9}
{"reaction": "NCC=CC(=O)Cc1ccccc1 + chlorine (ClCl) = NCC=CC(=O)C(Cl)c1ccccc1 + hydrogen chloride (Cl)", "type": "chlorination of a saturated carbon", "delta_h_kj_per_mol": -109.8, "delta_g_kj_per_mol": -107.4}
{"reaction": "COc1ccc(C2CC2C(=O)O)cc1 + chlorine (ClCl) = COc1ccc(C2C(Cl)C2C(=O)O)cc1 + hydrogen chloride (Cl)", "type": "chlorination of a saturated carbon", "delta_h_kj_per_mol": -110.6, "delta_g_kj_per_mol": -107.9}
{"reaction": "CC(C)c1cc(CN)nc([N+](=O)[O-])c1 + chlorine (ClCl) = CC(C)c1cc([N+](=O)[O-])nc(CN)c1Cl + hydrogen chloride (Cl)", "type": "chlorination of the aromatic ring", "delta_h_kj_per_mol": -116.1, "delta_g_kj_per_mol": -113.5}